Torsional profiles, computed (gas phase, the rest relaxed at each angle, atoms numbered as in the SMILES, hydrogens last, ±0.1 kcal/mol)

**C1=C(Oc2ccccc2)C1**

| C1-C2-O3-C4 angle (degrees) | relative energy (kcal/mol) |
| --- | --- |
| 0 | 0.0 |
| 15 | 0.2 |
| 30 | 0.8 |
| 45 | 1.7 |
| 60 | 3.0 |
| 75 | 4.2 |
| 90 | 4.2 |
| 105 | 3.5 |
| 120 | 2.6 |
| 135 | 1.8 |
| 150 | 1.2 |
| 165 | 1.0 |
| 180 | 1.2 |
| 195 | 1.0 |
| 210 | 1.2 |
| 225 | 1.8 |
| 240 | 2.6 |
| 255 | 3.5 |
| 270 | 4.2 |
| 285 | 4.2 |
| 300 | 3.0 |
| 315 | 1.7 |
| 330 | 0.8 |
| 345 | 0.2 |

**CC(=O)[N+](=O)[O-]**

| C1-C2-N4-O5 angle (degrees) | relative energy (kcal/mol) |
| --- | --- |
| 0 | 0.0 |
| 15 | 0.1 |
| 30 | 0.4 |
| 45 | 0.8 |
| 60 | 1.1 |
| 75 | 1.4 |
| 90 | 1.5 |
| 105 | 1.4 |
| 120 | 1.1 |
| 135 | 0.8 |
| 150 | 0.4 |
| 165 | 0.1 |
| 180 | 0.0 |
| 195 | 0.1 |
| 210 | 0.4 |
| 225 | 0.8 |
| 240 | 1.1 |
| 255 | 1.4 |
| 270 | 1.5 |
| 285 | 1.4 |
| 300 | 1.1 |
| 315 | 0.8 |
| 330 | 0.4 |
| 345 | 0.1 |